**Calculated geometry (isolated molecules, Å, at the energy minimum)**

29
C9H15F3OS
C 0.94 -2.51 0.95
S 1.19 0.15 0.96
F 2.03 -3.21 -1.59
F 2.13 -1.54 -2.94
O 0.82 -1.37 -1.25
C 0.76 1.45 -0.23
H -1.41 3.66 1.33
H -2.79 -0.38 -0.69
C 0.45 -1.31 0.16
C -1.72 1.19 0.31
H -0.13 2.68 2.06
H -0.80 2.68 -0.91
C 1.99 -1.87 -1.66
C -1.07 -1.29 0.12
C -0.57 2.15 0.02
H -1.34 0.09 -1.53
H -1.68 0.91 1.37
H 1.58 2.17 -0.18
H 0.28 3.95 0.90
H 2.02 -2.59 0.96
H -2.65 1.74 0.18
H 0.59 -2.41 1.98
H 0.80 0.99 -1.21
H -1.41 -1.37 1.15
H 0.52 -3.43 0.53
C -1.75 -0.09 -0.53
H -1.37 -2.20 -0.40
F 3.05 -1.41 -1.00
C -0.45 3.17 1.14

Structure: C[C@@H]1CCC[C@@](C)(OC(F)(F)F)SC1

29
C9H15F3OS
O -0.31 -0.75 -2.29
H -0.08 -2.84 0.37
C 1.25 0.97 1.52
H 1.71 1.05 2.51
H -0.50 1.69 -0.51
H 0.39 -3.13 -1.32
H 1.87 -1.28 -0.96
C -0.23 -1.12 -0.88
H 0.81 -1.15 1.58
F -0.66 -2.58 -3.51
H 0.29 3.56 1.26
H -1.17 3.33 2.22
C -0.16 2.95 2.05
C -0.32 -2.63 -0.67
F -1.24 -0.63 -4.23
H 0.41 3.10 2.96
C -1.13 -1.38 -3.13
H -1.94 1.89 0.46
H 2.47 -0.75 1.18
C 1.43 -0.46 1.00
H -1.32 -3.01 -0.86
H 1.81 1.65 0.87
H -0.69 0.91 2.43
C -1.01 1.31 0.37
C 1.15 -0.60 -0.50
F -2.36 -1.58 -2.65
C -0.18 1.48 1.64
H 1.29 0.37 -0.99
S -1.58 -0.37 0.07

Structure: C[C@@H]1CCC[C@](C)(OC(F)(F)F)SC1